# Isomers (calculated, isolated molecules, 298.15 K)

## C10H24O2Si (±1 kJ/mol)

| isomer | enthalpy above the lowest of these (kJ/mol) |
| --- | --- |
| CC(C)(C)[C@H](O)[C@@H](O)C[Si](C)(C)C | 0.0 |
| CC(C)(C)[C@H](O)[C@H](O)C[Si](C)(C)C | 3.9 |

## C6H10N4O (±0.9 kJ/mol)

| isomer | enthalpy above the lowest of these (kJ/mol) |
| --- | --- |
| [N-]=[N+]=N[C@H]1CCC[C@H]1C(N)=O | 4.7 |
| [N-]=[N+]=N[C@H]1CCC[C@@H]1C(N)=O | 0.0 |

## C11H13ClO3S (±3 kJ/mol)

| isomer | enthalpy above the lowest of these (kJ/mol) |
| --- | --- |
| CS(=O)(=O)C[C@H](CC=O)c1ccc(Cl)cc1 | 8.7 |
| CC(=O)O[C@H](Cc1ccc(Cl)cc1)[S@](C)=O | 0.0 |
| C[S@](=O)[C@H](O)CC(=O)Cc1ccc(Cl)cc1 | 32.1 |

## C11H16 (±2 kJ/mol)

| isomer | enthalpy above the lowest of these (kJ/mol) |
| --- | --- |
| C=CC[C@H]1C[C@@H]1/C=C/C(=C)C | 28.5 |
| C#C[C@@H]1CC[C@@H](CC=C)CC1 | 1.9 |
| C#CC[C@@H]1CC[C@@H](C=C)CC1 | 0.0 |